# Conformers, calculated (gas phase, atoms numbered as in the SMILES, hydrogens last, from a machine-learned potential, ±0.1 kcal/mol)

## FC(F)(F)O[C@H]1CC[C@H]2CCC[C@H]2C1

conformer,shape,ΔE (kcal/mol)
1,F1-C2-O5-C6 178°; C2-O5-C6-C7 132°; O5 on C6 equatorial; C10 on C9 axial; C12 on C13 equatorial,0.00
2,F1-C2-O5-C6 -57°; C2-O5-C6-C7 105°; O5 on C6 equatorial; C10 on C9 axial; C12 on C13 equatorial,0.00
3,F1-C2-O5-C6 79°; C2-O5-C6-C7 173°; O5 on C6 equatorial; C10 on C9 axial; C12 on C13 equatorial,0.84
4,F1-C2-O5-C6 -47°; C2-O5-C6-C7 -42°; O5 on C6 equatorial; C10 on C9 axial; C12 on C13 equatorial,2.77
5,F1-C2-O5-C6 57°; C2-O5-C6-C7 137°,3.24

## FC(F)(F)O[C@H]1CC[C@H]2CCC[C@@H]2C1

conformer,shape,ΔE (kcal/mol)
1,F1-C2-O5-C6 -178°; C2-O5-C6-C7 104°; O5 on C6 axial; C10 on C9 equatorial; C12 on C13 equatorial,0.00
2,F1-C2-O5-C6 81°; C2-O5-C6-C7 173°; O5 on C6 axial; C10 on C9 equatorial; C12 on C13 equatorial,0.66
3,F1-C2-O5-C6 -57°; C2-O5-C6-C7 101°,5.81
4,F1-C2-O5-C6 55°; C2-O5-C6-C7 142°,5.94
5,F1-C2-O5-C6 -65°; C2-O5-C6-C7 -86°; O5 on C6 axial; C10 on C9 equatorial; C12 on C13 equatorial,6.76

## FC(F)(F)O[C@H]1CC[C@@H]2CCC[C@H]2C1

conformer,shape,ΔE (kcal/mol)
1,F1-C2-O5-C6 58°; C2-O5-C6-C7 132°; O5 on C6 equatorial; C10 on C9 equatorial; C12 on C13 equatorial,0.00
2,F1-C2-O5-C6 -163°; C2-O5-C6-C7 173°; O5 on C6 equatorial; C10 on C9 equatorial; C12 on C13 equatorial,0.82
3,F1-C2-O5-C6 -79°; C2-O5-C6-C7 67°; O5 on C6 equatorial; C10 on C9 equatorial; C12 on C13 equatorial,0.88
4,F1-C2-O5-C6 166°; C2-O5-C6-C7 -88°; O5 on C6 equatorial; C10 on C9 equatorial; C12 on C13 equatorial,2.77
5,F1-C2-O5-C6 -166°; C2-O5-C6-C7 -43°; O5 on C6 equatorial; C10 on C9 equatorial; C12 on C13 equatorial,2.87

## FC(F)(F)O[C@H]1CC[C@@H]2CCC[C@@H]2C1

conformer,shape,ΔE (kcal/mol)
1,F1-C2-O5-C6 58°; C2-O5-C6-C7 129°; O5 on C6 equatorial; C10 on C9 equatorial; C12 on C13 axial,0.00
2,F1-C2-O5-C6 -58°; C2-O5-C6-C7 105°; O5 on C6 axial; C10 on C9 axial; C12 on C13 equatorial,0.15
3,F1-C2-O5-C6 -164°; C2-O5-C6-C7 170°; O5 on C6 axial; C10 on C9 axial; C12 on C13 equatorial,0.68
4,F1-C2-O5-C6 161°; C2-O5-C6-C7 66°; O5 on C6 equatorial; C10 on C9 equatorial; C12 on C13 axial,0.87
5,F1-C2-O5-C6 58°; C2-O5-C6-C7 135°,2.74

## O[C@H](c1cnccc1Cl)[C@]12CCOC[C@H]1CCNC2

conformer,shape,ΔE (kcal/mol)
1,H20-O1-C2-C3 -56°; O1-C2-C3-C4 -36°; O1-C2-C10-C11 -50°; C2 on C10 axial; C19 on C10 equatorial; C16 on C15 axial; C2 on C10 equatorial; C11 on C10 axial; C14 on C15 equatorial,0.00
2,H20-O1-C2-C3 -167°; O1-C2-C3-C4 -38°; O1-C2-C10-C11 -52°; C2 on C10 axial; C19 on C10 equatorial; C16 on C15 axial; C2 on C10 equatorial; C11 on C10 axial; C14 on C15 equatorial,1.03
3,H20-O1-C2-C3 -57°; O1-C2-C3-C4 -43°; O1-C2-C10-C11 61°; C2 on C10 axial; C19 on C10 equatorial; C16 on C15 axial; C2 on C10 equatorial; C11 on C10 axial; C14 on C15 equatorial,1.54
4,H20-O1-C2-C3 60°; O1-C2-C3-C4 136°; O1-C2-C10-C11 -48°; C2 on C10 axial; C19 on C10 equatorial; C16 on C15 axial; C2 on C10 equatorial; C11 on C10 axial; C14 on C15 equatorial,1.63
5,H20-O1-C2-C3 -58°; O1-C2-C3-C4 -34°; O1-C2-C10-C11 180°; C2 on C10 axial; C19 on C10 equatorial; C16 on C15 axial; C2 on C10 equatorial; C11 on C10 axial; C14 on C15 equatorial,2.97

## O[C@H](c1cnccc1Cl)[C@@]12CCOC[C@H]1CCNC2

conformer,shape,ΔE (kcal/mol)
1,H20-O1-C2-C3 89°; O1-C2-C3-C4 -41°; O1-C2-C10-C11 -176°; hydrogen bond O1-H···N18 1.89 Å,0.00
2,H20-O1-C2-C3 95°; O1-C2-C3-C4 135°; O1-C2-C10-C11 -180°; hydrogen bond O1-H···N18 1.89 Å,2.38
3,H20-O1-C2-C3 121°; O1-C2-C3-C4 -38°; O1-C2-C10-C11 -50°; hydrogen bond O1-H···O13 1.74 Å,5.11
4,H20-O1-C2-C3 143°; O1-C2-C3-C4 -39°; O1-C2-C10-C11 -61°; hydrogen bond O1-H···O13 1.76 Å,5.73
5,H20-O1-C2-C3 -151°; O1-C2-C3-C4 -45°; O1-C2-C10-C11 71°,5.77